Tautomeric equilibria, calculated (gas phase, 298.15 K, from a machine-learned potential, ±1.6 kJ/mol)

tautomer A: tautomer B, ΔH (A to B) (kJ/mol), ΔG (A to B) (kJ/mol)
C#CC1COC(C=O)C1: C#CC1COC(=CO)C1, 16, 18
NCCCN=O: NCCC=NO, -67, -65
COCC(O)OC(C)=O: C=C(O)OC(O)COC, 111, 116
O=CCSCCCO: OC=CSCCCO, 23, 22